**Computed proton affinities (isolated molecules, 298.15 K, ±0.5 kcal/mol)**

**COc1cc2ccc(C(N)=O)cc2o1**

ion formed                   atom  proton affinity (kcal/mol)
COc1cc2ccc(C(N)=[OH+])cc2o1  O     220.2
C[OH+]c1cc2ccc(C(N)=O)cc2o1  O     175.6

**COC(=O)C1CCCC(Cl)O1**

ion formed               atom  proton affinity (kcal/mol)
COC(=[OH+])C1CCCC(Cl)O1  O     205.4
COC(=O)C1CCCC(Cl)[OH+]1  O     195.9
C[OH+]C(=O)C1CCCC(Cl)O1  O     186.3

**COC(=O)COP(=O)(O)O**

ion formed              atom  proton affinity (kcal/mol)
COC(=O)COP(O)(O)=[OH+]  O     209.9
COC(=O)C[OH+]P(=O)(O)O  O     177.6